Calculated geometry (gas phase, Å, at the energy minimum)

22
C7H11N2OP
H 1.962 -1.975 0.625
H 1.542 0.725 -2.161
H 3.438 -1.052 0.974
H -2.900 1.800 -0.929
H -0.486 1.423 -1.236
N -0.705 -2.207 -0.773
H -2.547 0.095 -1.191
C 2.353 -1.062 1.074
H -0.800 2.087 0.365
H -1.298 -0.120 1.995
P 1.698 0.444 0.265
H 1.623 -1.003 -1.738
C -3.114 0.581 0.746
C -0.147 0.073 0.412
H 2.102 -1.038 2.131
O -0.361 0.011 1.809
C -0.931 1.208 -0.264
C -0.472 -1.214 -0.224
H 3.067 0.022 -1.653
N -3.594 0.286 1.756
C -2.419 0.925 -0.495
C 1.990 -0.007 -1.491
SMILES: CP(C)[C@](O)(C#N)CCC#N